Electron affinities of radicals (computed, isolated molecules, 298.15 K, machine-learned potential, ±0.5 kcal/mol)

| radical | anion | electron affinity (kcal/mol) |
| --- | --- | --- |
| COC(C)(C)[O] | COC(C)(C)[O-] | 54.6 |
| COC(C)([O])C#N | COC(C)([O-])C#N | 78.3 |
| COC(C)([O])C(C)(C)C | COC(C)([O-])C(C)(C)C | 57.7 |
| [CH2]C(=O)C(C)(O)OC | [CH2-]C(=O)C(C)(O)OC | 56.4 |
| COC(C)([O])C(N)=O | COC(C)([O-])C(N)=O | 68.2 |
| COC(C)(O)C([NH])=O | COC(C)(O)C([NH-])=O | 80.1 |
| COC(C)([O])C1CC1 | COC(C)([O-])C1CC1 | 59.2 |
| COC(C)([O])C1CO1 | COC(C)([O-])C1CO1 | 62.0 |
| COC(C)(O)CB([O])O | COC(C)(O)CB([O-])O | 80.0 |
| COC(C)([O])CC(C)=O | COC(C)([O-])CC(C)=O | 66.5 |
| COC(C)(O)[CH]C(C)=O | COC(C)(O)[CH-]C(C)=O | 58.7 |
| [CH2]C(=O)CC(C)(O)OC | [CH2-]C(=O)CC(C)(O)OC | 56.4 |
| COC(C)([O])N(C)C | COC(C)([O-])N(C)C | 58.8 |